Reaction thermochemistry, computed (isolated molecules, 298.15 K, machine-learned potential, ±0.5 kcal/mol)

reaction: type | heat of reaction (kcal/mol)
- C#CC(C)=C[SiH3] + C → C#CC=C[SiH3] + CC: exchange of groups with methane | 6.0
- C#CC=C(C)C(=O)O + O → C#CCC(C)(O)C(=O)O: addition of water to the C=C bond | -7.6
- C#CCC(C)=CC1CO1 + [H][H] → C=CCC(C)=CC1CO1: hydrogenation of the C#C bond to C=C | -40.5
- C#CCC(C)=CCN + [H][H] → C=CCC(C)=CCN: hydrogenation of the C#C bond to C=C | -40.3
- C=C(C)Br + [H][H] → CC(C)Br: hydrogenation of the C=C bond | -31.2
- C=C(C)C#CC + C → C=CC + CC#CC: exchange of groups with methane | 6.7
- C=C(C)C(C)(C)C + O → CC(C)(C)C(C)(C)O: addition of water to the C=C bond | -11.6
- C=C(C)C(C)=CC(F)F + BrBr → CC(=CC(F)F)C(C)(Br)CBr: addition of bromine to the C=C bond | -22.6
- C=C(C)C(C)=CC1CC1 + Br → C=C(C)C(C)(Br)CC1CC1: addition of hydrogen bromide to the C=C bond | -14.9
- C=C(C)C(C)C + ClCl → C=C(C)C(C)CCl + Cl: chlorination of a saturated carbon | -28.8
- C=C(C)C(F)F + Cl → CC(CCl)C(F)F: addition of hydrogen chloride to the C=C bond | -14.1
- C=C(C)C(N)=O + BrBr → CC(Br)(CBr)C(N)=O: addition of bromine to the C=C bond | -25.9